Reaction enthalpies from bond strengths, calculated (gas phase, 298.15 K, bond dissociation enthalpies in kcal/mol, machine-learned potential, ±0.5 kcal/mol):

C=C(C)CSSC + CCl -> C + C=C(C)CSSCCl
Broken: H-C in C=C(C)CSSC 95.8, C-Cl in CCl 83.6
Formed: H-C in C 104.7, C-Cl in C=C(C)CSSCCl 77.5
ΔH = 179.4 - 182.2 = -2.8 kcal/mol